Calculated reaction enthalpies from bond strengths (isolated molecules, 298.15 K, bond dissociation enthalpies in kJ/mol, from a machine-learned potential, ±2 kJ/mol):

NCC(=O)C=CCCl + N -> NC=CC(=O)CN + CCl; broken C-C in NCC(=O)C=CCCl 413, N-H in N 449; formed C-N in NC=CC(=O)CN 466, C-H in CCl 415; ΔH 862 - 881 = -19 kJ/mol